## Reaction thermochemistry (calculated, gas phase, 298.15 K, from a machine-learned potential, ±3 kJ/mol)

reaction: ΔH (kJ/mol)
C=CC1CCC(=O)C(OC)C1 + ClCl (chlorine) → C=CC1CCC(=O)C(Cl)(OC)C1 + Cl (hydrogen chloride): -136
O=[N+]([O-])OC=CCO + [H][H] (hydrogen) → O=[N+]([O-])OCCCO: -133
NCCC=CC(=O)CN + NO (hydroxylamine) → NCCC=CC(CN)=NO + O (water): -42
O=CCC=CCc1ccccc1 + O (water) → O=CCCC(O)Cc1ccccc1: -56